Conformers, computed (gas phase, atoms numbered as in the SMILES, hydrogens last, ±0.1 kcal/mol)

COC(=O)NC(=O)[C@H]1[C@H](SC)CCC[C@H]1N:

conformer: shape | relative energy (kcal/mol)
1: C1-O2-C3-O4 0°; O2-C3-N5-C6 -177°; C3-N5-C6-O7 -177°; N5-C6-C8-C9 150°; C8-C9-S10-C11 113°; C6 on C8 equatorial; S10 on C9 equatorial; N16 on C15 axial | 0.00
2: C1-O2-C3-O4 -1°; O2-C3-N5-C6 173°; C3-N5-C6-O7 -5°; N5-C6-C8-C9 -73°; C8-C9-S10-C11 -54°; C6 on C8 equatorial; S10 on C9 equatorial; N16 on C15 axial; hydrogen bond N5-H···N16 1.98 Å | 2.63
3: C1-O2-C3-O4 -1°; O2-C3-N5-C6 172°; C3-N5-C6-O7 2°; N5-C6-C8-C9 119°; C8-C9-S10-C11 -70°; C6 on C8 equatorial; S10 on C9 equatorial; N16 on C15 axial; hydrogen bond N16-H···O7 2.11 Å | 4.57
4: C1-O2-C3-O4 0°; O2-C3-N5-C6 174°; C3-N5-C6-O7 0°; N5-C6-C8-C9 134°; C8-C9-S10-C11 145°; C6 on C8 equatorial; S10 on C9 equatorial; N16 on C15 axial; hydrogen bond N16-H···O7 2.28 Å | 4.76
5: C1-O2-C3-O4 0°; O2-C3-N5-C6 7°; C3-N5-C6-O7 0°; N5-C6-C8-C9 -169°; C8-C9-S10-C11 178°; hydrogen bond N5-H···N16 1.91 Å | 5.38

COC(=O)NC(=O)[C@@H]1[C@H](SC)CCC[C@H]1N:

1: C1-O2-C3-O4 0°; O2-C3-N5-C6 -173°; C3-N5-C6-O7 5°; N5-C6-C8-C9 140°; C8-C9-S10-C11 111°; C6 on C8 equatorial; S10 on C9 axial; N16 on C15 equatorial; hydrogen bond N5-H···N16 1.90 Å | 0.00
2: C1-O2-C3-O4 0°; O2-C3-N5-C6 -173°; C3-N5-C6-O7 -7°; N5-C6-C8-C9 -88°; C8-C9-S10-C11 154°; C6 on C8 axial; S10 on C9 equatorial; N16 on C15 axial | 4.36
3: C1-O2-C3-O4 0°; O2-C3-N5-C6 -177°; C3-N5-C6-O7 0°; N5-C6-C8-C9 -46°; C8-C9-S10-C11 61°; C6 on C8 axial; S10 on C9 equatorial; N16 on C15 axial | 4.47
4: C1-O2-C3-O4 1°; O2-C3-N5-C6 -173°; C3-N5-C6-O7 -4°; N5-C6-C8-C9 -116°; C8-C9-S10-C11 68°; C6 on C8 axial; S10 on C9 equatorial; N16 on C15 axial | 5.75
5: C1-O2-C3-O4 1°; O2-C3-N5-C6 11°; C3-N5-C6-O7 -6°; N5-C6-C8-C9 -92°; C8-C9-S10-C11 156°; C6 on C8 axial; S10 on C9 equatorial; N16 on C15 axial | 5.78